Electron affinities of radicals (calculated, gas phase, 298.15 K, ±0.02 eV):

radical	anion	electron affinity (eV)
[NH]c1ccc(C=CC(=O)CS)cc1	[NH-]c1ccc(C=CC(=O)CS)cc1	2.630
Nc1ccc(C=CC(=O)[CH]S)cc1	Nc1ccc(C=CC(=O)[CH-]S)cc1	1.956
Nc1ccc(C=CC(=O)C[S])cc1	Nc1ccc(C=CC(=O)C[S-])cc1	2.534